## Conformers (computed, isolated molecules, atoms numbered as in the SMILES, hydrogens last, machine-learned potential, ±0.004 eV)

### CC(C)/C=C/C=C\CC(=O)O

| conformer | shape | ΔE (eV) |
| --- | --- | --- |
| 1 | C1-C2-C4-C5 -118°; C4-C5-C6-C7 -179°; C6-C7-C8-C9 144°; C7-C8-C9-O10 7°; C8-C9-O11-H25 -179° | 0.000 |
| 2 | C1-C2-C4-C5 120°; C4-C5-C6-C7 -178°; C6-C7-C8-C9 -98°; C7-C8-C9-O10 108°; C8-C9-O11-H25 177° | 0.008 |
| 3 | C1-C2-C4-C5 124°; C4-C5-C6-C7 -179°; C6-C7-C8-C9 -143°; C7-C8-C9-O10 -10°; C8-C9-O11-H25 178° | 0.010 |
| 4 | C1-C2-C4-C5 -122°; C4-C5-C6-C7 -178°; C6-C7-C8-C9 -85°; C7-C8-C9-O10 101°; C8-C9-O11-H25 176° | 0.011 |
| 5 | C1-C2-C4-C5 2°; C4-C5-C6-C7 179°; C6-C7-C8-C9 96°; C7-C8-C9-O10 -111°; C8-C9-O11-H25 -178° | 0.015 |

### CC(C)/C=C/C=C\CF

| conformer | shape | ΔE (eV) |
| --- | --- | --- |
| 1 | C1-C2-C4-C5 119°; C4-C5-C6-C7 -178°; C6-C7-C8-F9 -127° | 0.000 |
| 2 | C1-C2-C4-C5 122°; C4-C5-C6-C7 179°; C6-C7-C8-F9 125° | 0.010 |
| 3 | C1-C2-C4-C5 -119°; C4-C5-C6-C7 -180°; C6-C7-C8-F9 0° | 0.048 |
| 4 | C1-C2-C4-C5 -121°; C4-C5-C6-C7 -178°; C6-C7-C8-F9 0° | 0.058 |
| 5 | C1-C2-C4-C5 -120°; C4-C5-C6-C7 -39°; C6-C7-C8-F9 -142° | 0.085 |

### CC(C)/C=C\C=C/CF

| conformer | shape | ΔE (eV) |
| --- | --- | --- |
| 1 | C1-C2-C4-C5 -118°; C4-C5-C6-C7 179°; C6-C7-C8-F9 132° | 0.000 |
| 2 | C1-C2-C4-C5 -111°; C4-C5-C6-C7 177°; C6-C7-C8-F9 131° | 0.001 |
| 3 | C1-C2-C4-C5 -120°; C4-C5-C6-C7 180°; C6-C7-C8-F9 0° | 0.057 |
| 4 | C1-C2-C4-C5 -112°; C4-C5-C6-C7 -56°; C6-C7-C8-F9 -134° | 0.073 |
| 5 | C1-C2-C4-C5 -63°; C4-C5-C6-C7 179°; C6-C7-C8-F9 133° | 0.136 |

### CC(C)/C=C\C=C\CF

| conformer | shape | ΔE (eV) |
| --- | --- | --- |
| 1 | C1-C2-C4-C5 119°; C4-C5-C6-C7 178°; C6-C7-C8-F9 -122° | 0.000 |
| 2 | C1-C2-C4-C5 -64°; C4-C5-C6-C7 -180°; C6-C7-C8-F9 0° | 0.134 |
| 3 | C1-C2-C4-C5 -103°; C4-C5-C6-C7 56°; C6-C7-C8-F9 117° | 0.303 |

### CC(C)/C=C/C=C\N(C)C

| conformer | shape | ΔE (eV) |
| --- | --- | --- |
| 1 | C1-C2-C4-C5 115°; C4-C5-C6-C7 -179°; C6-C7-N8-C9 -5° | 0.000 |
| 2 | C1-C2-C4-C5 0°; C4-C5-C6-C7 178°; C6-C7-N8-C9 6° | 0.009 |
| 3 | C1-C2-C4-C5 -122°; C4-C5-C6-C7 174°; C6-C7-N8-C9 -68° | 0.023 |
| 4 | C1-C2-C4-C5 118°; C4-C5-C6-C7 -48°; C6-C7-N8-C9 -7° | 0.127 |
| 5 | C1-C2-C4-C5 -1°; C4-C5-C6-C7 -49°; C6-C7-N8-C9 147° | 0.153 |

### CC(C)/C=C\C=C\N(C)C

| conformer | shape | ΔE (eV) |
| --- | --- | --- |
| 1 | C1-C2-C4-C5 -117°; C4-C5-C6-C7 179°; C6-C7-N8-C9 -148° | 0.000 |
| 2 | C1-C2-C4-C5 -64°; C4-C5-C6-C7 -178°; C6-C7-N8-C9 10° | 0.118 |
| 3 | C1-C2-C4-C5 108°; C4-C5-C6-C7 -40°; C6-C7-N8-C9 145° | 0.127 |
| 4 | C1-C2-C4-C5 -11°; C4-C5-C6-C7 180°; C6-C7-N8-C9 -148° | 0.143 |
| 5 | C1-C2-C4-C5 -132°; C4-C5-C6-C7 -40°; C6-C7-N8-C9 -148° | 0.146 |